Proton affinities, computed (gas phase, 298.15 K, from a machine-learned potential, ±2 kJ/mol):

CSc1cccc(NC[N+](=O)[O-])c1

| ion formed | atom | proton affinity (kJ/mol) |
| --- | --- | --- |
| CSc1cccc([NH2+]C[N+](=O)[O-])c1 | N | 848 |
| C[SH+]c1cccc(NC[N+](=O)[O-])c1 | S | 846 |

NC(=O)c1c[nH]c2cc(CO)ccc12

| ion formed | atom | proton affinity (kJ/mol) |
| --- | --- | --- |
| NC(=[OH+])c1c[nH]c2cc(CO)ccc12 | O | 926 |
| NC(=O)c1c[nH]c2cc(C[OH2+])ccc12 | O | 824 |